# Electron affinities of radicals (calculated, gas phase, 298.15 K, from a machine-learned potential, ±0.6 kcal/mol)

radical: anion; electron affinity (kcal/mol)
- C=Cc1scc(C)c1[O]: C=Cc1scc(C)c1[O-]; 48.9
- C=Cc1sc([N+](=O)[O-])nc1[NH]: C=Cc1sc([N+](=O)[O-])nc1[NH-]; 57.6
- C=Cc1oc(OC(=O)c2cccc3cn[nH]c23)nc1[S]: C=Cc1oc(OC(=O)c2cccc3cn[nH]c23)nc1[S-]; 60.1
- C=Cc1nsc([CH]C(=O)C(C)(C)C)n1: C=Cc1nsc([CH-]C(=O)C(C)(C)C)n1; 67.7
- C=Cc1oc(OC(=O)c2cccc3c2[N]N=C3)nc1S: C=Cc1oc(OC(=O)c2cccc3cn[n-]c23)nc1S; 79.6